Conformers, computed (gas phase, atoms numbered as in the SMILES, hydrogens last, ±0.4 kJ/mol)

**Fc1ccc([C@H]2N[C@@H]2C(F)F)cc1**

| conformer | shape | ΔE (kJ/mol) |
| --- | --- | --- |
| 1 | C4-C5-C6-N7 167°; N7-C8-C9-F10 81° | 0.00 |
| 2 | C4-C5-C6-N7 -122°; N7-C8-C9-F10 -154° | 5.44 |
| 3 | C4-C5-C6-N7 -126°; N7-C8-C9-F10 -51° | 9.38 |
| 4 | C4-C5-C6-N7 -122°; N7-C8-C9-F10 77° | 14.56 |

**N#CC[C@H]1CCC=C1CF**

| conformer | shape | ΔE (kJ/mol) |
| --- | --- | --- |
| 1 | C2-C3-C4-C5 -62°; C7-C8-C9-F10 -127° | 0.00 |
| 2 | C2-C3-C4-C5 60°; C7-C8-C9-F10 120° | 1.99 |
| 3 | C2-C3-C4-C5 65°; C7-C8-C9-F10 -129° | 4.30 |
| 4 | C2-C3-C4-C5 -176°; C7-C8-C9-F10 -121° | 5.82 |
| 5 | C2-C3-C4-C5 -55°; C7-C8-C9-F10 -3° | 7.31 |

**COC(=O)c1nc(OC)c[nH]1**

| conformer | shape | ΔE (kJ/mol) |
| --- | --- | --- |
| 1 | C1-O2-C3-O4 0°; O2-C3-C5-N6 0°; N6-C7-O8-C9 0° | 0.00 |
| 2 | C1-O2-C3-O4 0°; O2-C3-C5-N6 180°; N6-C7-O8-C9 -1° | 7.23 |
| 3 | C1-O2-C3-O4 0°; O2-C3-C5-N6 0°; N6-C7-O8-C9 180° | 7.56 |
| 4 | C1-O2-C3-O4 0°; O2-C3-C5-N6 179°; N6-C7-O8-C9 179° | 16.13 |
| 5 | C1-O2-C3-O4 179°; O2-C3-C5-N6 -1°; N6-C7-O8-C9 -2° | 23.48 |